Computed geometry (isolated molecules, Å, at the energy minimum):

22
C6H12N2O2
H 2.180 1.464 0.872
H 1.222 -2.591 -0.966
H -2.557 -1.327 -0.746
H 0.227 -2.669 0.512
H 1.287 1.218 -1.445
H -1.669 -1.325 1.316
H -1.464 1.780 -0.242
C 0.650 1.717 -0.711
C 1.105 1.384 0.712
N -1.819 -0.463 0.796
H 0.347 -0.242 1.977
H 0.676 2.783 -0.927
H 0.611 2.053 1.417
C 0.689 -2.004 -0.224
C -0.646 -0.172 0.017
H 2.147 -0.635 -0.241
C 0.603 -0.039 0.937
H -1.131 0.960 -1.772
N 1.540 -1.061 0.451
C -0.762 1.131 -0.764
O -0.322 -1.240 -0.887
O -2.912 -0.721 -0.080
SMILES: ON[C@@]12CCC[C@@H]1NCO2

46
C15H25ClN2O2S
H 0.726 -2.088 -0.820
C -1.000 0.493 2.150
O -1.126 0.484 -0.838
S -4.315 0.515 -1.984
H -1.436 -1.550 -0.596
C 0.314 0.632 -0.756
H 0.246 2.245 0.454
N -2.934 -0.497 0.300
C -1.557 -0.612 -0.045
C 0.838 0.316 -2.152
C 1.333 1.282 2.488
H 3.202 -2.593 -0.633
H 1.427 -2.291 0.759
H 2.595 0.650 -3.328
Cl -0.672 -2.148 2.003
C -5.231 -0.311 -0.646
H -3.133 0.404 0.717
C 2.816 -1.572 -0.669
H 2.476 -1.763 -2.778
N 0.611 2.019 -0.463
H 0.307 -0.159 3.718
H -0.277 1.486 3.912
H 2.601 0.806 0.819
H -1.009 2.523 -1.362
H -3.671 -1.744 -1.204
C -3.843 -0.779 -0.747
H -6.022 -0.976 -0.964
C -0.591 -0.576 1.137
H 3.462 -0.991 -0.010
O -0.104 2.869 -1.357
H -1.921 0.165 2.631
H 0.424 -0.644 -2.466
H 1.146 2.280 2.086
C 1.819 0.322 1.401
H 2.285 -0.524 1.913
C 0.084 0.764 3.179
C 2.354 0.318 -2.317
H -5.476 0.318 0.200
H 4.018 -1.048 -2.356
H 2.796 1.054 -1.641
H 2.141 1.406 3.210
C 1.395 -1.618 -0.095
C 0.782 -0.297 0.432
H -1.228 1.417 1.608
C 2.958 -1.059 -2.093
H 0.390 1.070 -2.797
SMILES: ON[C@@]12CCCCC[C@@]13CCCC[C@@]3(Cl)[C@@H](N[C@H]1CS1)O2

46
C15H25ClN2O2S
H 2.448 -1.266 0.499
C -1.587 4.177 -1.285
H 1.024 -0.860 -2.854
H 0.858 0.851 -3.201
H -0.376 4.046 0.541
C 0.508 -2.772 2.182
S -0.296 5.437 -1.468
H -1.259 -2.141 0.034
N -1.274 -0.293 1.611
N 0.469 2.818 -1.018
H 2.247 -3.500 1.134
C -0.732 -1.612 -0.758
H 0.539 -3.676 2.793
H -1.910 -0.091 0.846
O -1.642 0.611 2.648
H 1.971 -1.816 3.449
H -1.009 1.447 -0.805
H -1.317 1.472 2.347
H -1.492 0.823 -2.994
C 1.602 -1.785 0.060
C -1.026 -0.146 -2.810
C 0.440 -0.799 -0.142
H 2.048 -0.014 1.968
H 0.737 -3.756 0.298
H -0.540 -2.602 1.944
Cl 2.571 0.758 -1.059
H -1.756 3.581 -2.172
C 0.807 0.352 -1.128
C 0.087 -0.010 1.186
O 0.208 1.392 0.861
H -1.156 -0.726 -3.723
H 0.836 0.551 3.078
C 1.050 -0.226 2.345
H -0.275 -2.382 -1.385
H -2.291 -0.125 -1.047
H 1.449 2.968 -0.815
H -2.467 4.488 -0.740
C -0.344 3.894 -0.533
C -1.724 -0.851 -1.634
H 0.303 -1.522 3.884
H -2.465 -1.557 -2.007
C 0.050 1.546 -0.549
H 1.935 -2.102 -0.932
C 0.478 0.044 -2.577
C 0.984 -1.598 3.036
C 1.290 -3.029 0.897
SMILES: ON[C@@]12CCCCC[C@@]13CCCC[C@@]3(Cl)[C@H](N[C@@H]1CS1)O2

44
C15H26ClNO
C -2.344 -0.622 0.025
C -0.105 0.290 0.969
C -0.195 -2.309 1.226
H 3.421 0.685 -3.172
H -1.850 -3.295 2.195
C 2.871 0.870 -2.250
H 0.337 -0.679 -0.882
H -0.633 -0.819 2.727
C 3.036 -0.305 -1.303
H 0.968 0.319 -3.079
C 0.042 -0.945 1.878
H 3.328 1.737 -1.763
H 0.298 1.578 3.607
C -2.700 -1.695 1.058
H -3.640 -2.172 0.777
H 4.084 -0.455 -1.056
N 0.485 1.415 1.730
H -1.242 0.816 -2.170
H 0.173 -2.301 0.200
C 0.744 0.166 -0.320
H 1.024 2.267 -0.752
H 0.416 -3.051 1.742
H -2.744 1.956 -0.560
H 2.652 0.686 0.534
C -0.861 1.649 -1.572
H -1.803 -1.074 -0.811
H -2.891 -1.198 2.012
C -1.650 -2.790 1.247
C -1.582 0.577 0.611
C 0.605 1.382 -1.251
C -1.694 1.799 -0.307
H 1.051 -0.909 2.290
H 1.316 2.038 -3.175
C 2.215 -0.138 -0.036
H -1.379 2.699 0.229
C 1.404 1.160 -2.532
O -0.330 1.684 2.890
Cl 2.561 -1.837 -2.141
H 0.362 2.260 1.185
H -1.773 -3.546 0.469
H -0.944 2.543 -2.193
H 2.317 -1.037 0.570
H -3.272 -0.229 -0.398
H -2.078 0.827 1.552
SMILES: ON[C@@]12CCCCC[C@@H]1CC[C@@H]1CC[C@H](Cl)C[C@H]12

44
C15H26ClNO
H 1.372 -1.125 -0.476
C 0.467 -0.137 -2.151
H 1.819 1.403 -1.471
C 0.806 1.316 -1.873
C -0.216 1.889 -0.899
H 0.807 -1.074 1.791
H -0.498 -0.167 -2.664
H -3.299 0.582 0.435
Cl 2.745 3.216 2.332
H 2.429 2.777 0.078
H 1.198 -0.581 -2.832
C -0.041 -2.424 -1.441
C 0.621 3.731 0.691
H 0.791 1.884 -2.807
C 1.739 2.740 0.918
H -1.843 -2.561 1.637
H -0.936 1.483 1.071
H -0.590 -2.764 2.833
H 0.534 3.837 -1.457
H -0.378 -4.480 -1.015
O -2.767 -0.106 0.839
C -0.760 -2.512 1.784
H -1.198 1.717 -1.344
N -1.889 -0.491 -0.239
H 1.950 0.607 0.798
H 1.062 1.171 2.194
C -0.594 -3.527 -0.529
H -1.029 3.892 -0.674
C -0.492 -0.404 0.222
H -2.106 -1.474 -0.358
H -0.736 -0.457 2.343
H -0.768 -2.269 -2.243
C -0.266 -1.087 1.586
H -0.286 -4.547 1.321
C 1.196 1.325 1.125
H 1.009 4.749 0.686
H -1.687 -3.470 -0.488
C -0.086 -3.558 0.905
H 1.000 -3.425 0.930
C -0.155 1.100 0.409
H 0.852 -2.810 -1.937
H -0.088 3.659 1.519
C -0.055 3.403 -0.644
C 0.369 -1.031 -0.903
SMILES: ON[C@@]12CCCCC[C@H]1CC[C@@H]1CC[C@@H](Cl)C[C@@H]12

44
C15H26ClNO
H -1.478 0.547 -1.996
H -3.240 1.810 -1.024
H -2.912 3.952 0.139
O -1.756 -2.104 -0.731
H 2.296 -4.009 1.264
C 2.815 -2.035 0.585
H -2.301 2.886 -2.043
H 0.712 -0.760 2.045
C 1.237 0.736 -1.680
C 2.486 -1.106 -0.581
H 0.494 2.580 -0.878
C -2.271 2.308 -1.117
Cl -1.744 3.531 2.752
C -1.176 1.245 -1.208
H 0.638 -3.060 2.527
H 0.091 2.336 -2.564
C -2.082 3.249 0.070
H -2.034 -0.039 0.272
C 0.178 1.826 -1.602
C -1.987 2.436 1.345
C -0.862 1.418 1.292
H 0.085 1.954 1.214
H -2.934 1.933 1.538
H -0.460 -1.228 -1.871
C 1.348 -0.100 -0.398
C 0.064 -1.366 1.409
N -0.395 -1.689 -0.970
H 1.639 0.579 0.411
H -0.927 -1.330 1.869
C 0.524 -2.823 1.466
H 2.280 -1.722 -1.460
H -0.843 0.870 2.232
C -1.074 0.461 0.109
H -1.668 -3.056 -0.657
C -0.020 -0.681 0.036
H 2.214 1.176 -1.890
H -1.170 3.838 -0.040
H 3.376 -0.518 -0.822
H 1.585 -3.545 -0.267
H -0.277 -3.470 1.106
H 2.898 -1.466 1.517
H 1.024 0.076 -2.529
H 3.805 -2.457 0.400
C 1.821 -3.182 0.734
SMILES: ON[C@@]12CCCCC[C@H]1CC[C@@H]1CC[C@H](Cl)C[C@@H]12